Geometry and vibrations (calculated, gas phase, Å, at the energy minimum)

COC(=O)c1cc(NC(=O)N[C@@H]2CC[C@H]3CS[C@@H](C)[C@H]32)ns1, C14H19N3O3S2:

Vibrational wavenumbers, cm⁻¹: 12, 22, 27, 52, 55, 67, 74, 94, 109, 117, 155, 164, 201, 208, 223, 241, 272, 300, 302, 303, 315, 336, 347, 395, 399, 453, 481, 487, 508, 524, 578, 609, 657, 659, 687, 691, 705, 739, 757, 767, 775, 777, 802, 817, 850, 851, 875, 884, 915, 920, 962, 980, 992, 1024, 1037, 1054, 1058, 1066, 1085, 1102, 1115, 1132, 1145, 1186, 1193, 1195, 1209, 1223, 1224, 1248, 1252, 1267, 1295, 1312, 1317, 1320, 1331, 1336, 1347, 1356, 1376, 1385, 1406, 1415, 1466, 1488, 1490, 1492, 1497, 1502, 1508, 1509, 1519, 1535, 1588, 1607, 1764, 1780, 3032, 3040, 3053, 3059, 3062, 3068, 3071, 3087, 3099, 3109, 3110, 3114, 3121, 3131, 3156, 3188, 3238, 3530, 3644
Zero-point energy: 868 kJ/mol
Entropy at 298.15 K (vibrations below 60 cm^-1 counted as 60): 645.2 J/(mol K)
Rotational constants (GHz): 0.639, 0.089, 0.085

41
COC(=O)c1cc(NC(=O)N[C@@H]2CC[C@H]3CS[C@@H](C)[C@H]32)ns1
H 5.3339 6.3125 -1.6187
H -2.9490 -2.6824 2.0356
C 4.7099 6.2982 -0.7335
C -2.8423 -4.0621 -0.6769
S 0.9143 3.4082 1.0322
H 2.7230 2.9940 -2.0196
C -1.6949 -1.3632 -0.4622
H 1.4152 0.9082 -2.6467
H 5.3102 6.1643 0.1620
H -2.1452 -1.6194 -1.4173
N 0.8296 0.9489 -1.8308
C -0.8818 -2.2642 1.6207
H -3.5545 -3.6003 0.0044
H -0.7580 -4.4202 -0.8974
O 2.9072 5.6979 1.0832
C 2.9694 5.0002 0.1022
O 0.0226 -1.0056 -2.6253
O 3.8270 5.1794 -0.9063
C 2.0964 3.8316 -0.1199
H -2.7697 0.0418 0.7967
N -0.8512 -0.1990 -0.6862
C -2.7425 -1.0343 0.6245
C -2.3180 -1.8043 1.8904
H -2.3903 -1.1960 2.7905
H -0.1844 -1.4582 1.8657
H 0.6137 -3.6616 2.3202
N 0.3802 2.0988 0.1877
C -0.4685 -3.5425 2.3272
H -3.1135 -5.1126 -0.7734
H -0.7649 0.5252 0.0132
H -2.9405 -3.6045 -1.6615
C -0.0239 -0.1617 -1.7467
H 4.1369 7.2171 -0.6478
H -0.8184 -3.5855 3.3578
H 0.1488 -2.4771 -0.2890
C 2.0714 2.9495 -1.1619
C 1.0641 1.9663 -0.9346
S -1.2486 -4.8934 1.3996
C -1.4109 -3.9476 -0.1654
H -3.7390 -1.3222 0.2960
C -0.8635 -2.5242 0.1111

C=C[C@@H](S/C=C/CC(C)=O)C(N)=O, C9H13NO2S:

Vibrational wavenumbers, cm⁻¹: 23, 43, 46, 70, 77, 86, 103, 122, 166, 204, 233, 241, 266, 328, 333, 384, 439, 450, 464, 491, 585, 607, 619, 662, 725, 777, 785, 828, 868, 887, 895, 942, 976, 985, 988, 1024, 1029, 1104, 1106, 1162, 1193, 1202, 1203, 1261, 1289, 1310, 1321, 1352, 1401, 1403, 1455, 1462, 1473, 1486, 1647, 1670, 1690, 1760, 1768, 3032, 3046, 3077, 3078, 3116, 3146, 3149, 3161, 3168, 3193, 3240, 3548, 3698
Zero-point energy: 545 kJ/mol
Entropy at 298.15 K (vibrations below 60 cm^-1 counted as 60): 527.9 J/(mol K)
Rotational constants (GHz): 1.173, 0.371, 0.340

26
C=C[C@@H](S/C=C/CC(C)=O)C(N)=O
H -0.0372 1.7913 0.4606
H 0.2951 0.4003 -1.3475
H 3.3022 -2.8717 -1.6407
S -1.9439 0.6683 1.3891
H 0.5584 -0.6260 1.8497
O 1.7961 -0.9778 -0.9239
C -1.2334 -0.8382 0.7990
H -1.3010 5.0761 1.5877
H 0.0919 3.8659 1.6986
C -1.1081 1.8689 0.2752
N -0.4832 0.8270 -1.8247
H 2.1469 -4.0924 -1.0383
C 0.6584 -2.4413 0.5885
H -1.8229 -1.4231 0.1016
C 1.7303 -2.0834 -0.4286
O -2.4591 1.9229 -1.7138
H -2.6086 3.4611 0.2803
C -0.0120 -1.2348 1.1572
C -1.6148 3.2267 0.6375
C -0.9039 4.1013 1.3459
H -0.0643 -3.0779 0.0700
C 2.6902 -3.1785 -0.7990
H 1.1120 -3.0580 1.3676
C -1.4330 1.5454 -1.1812
H -0.6850 0.5469 -2.7678
H 3.3289 -3.3989 0.0572

CC(C)C/C=C/c1cccc(N(C)C)c1, C14H21N:

Vibrational wavenumbers, cm⁻¹: 6, 42, 51, 59, 82, 126, 131, 177, 189, 222, 232, 240, 259, 280, 292, 311, 372, 391, 416, 424, 455, 480, 523, 554, 616, 640, 695, 746, 780, 804, 851, 869, 875, 890, 921, 933, 961, 978, 979, 990, 994, 1016, 1064, 1085, 1121, 1134, 1144, 1156, 1160, 1189, 1201, 1202, 1236, 1251, 1274, 1298, 1329, 1334, 1356, 1360, 1372, 1379, 1387, 1406, 1421, 1448, 1470, 1481, 1489, 1494, 1497, 1500, 1504, 1510, 1516, 1518, 1536, 1543, 1629, 1649, 1707, 2980, 2986, 3008, 3012, 3025, 3028, 3056, 3088, 3089, 3096, 3101, 3109, 3118, 3130, 3133, 3142, 3142, 3182, 3204, 3206, 3225
Zero-point energy: 839 kJ/mol
Entropy at 298.15 K (vibrations below 60 cm^-1 counted as 60): 541.4 J/(mol K)
Rotational constants (GHz): 1.490, 0.208, 0.193

36
CC(C)C/C=C/c1cccc(N(C)C)c1
H -3.1644 -0.2853 1.1834
H -0.9218 -0.8307 0.7654
N 3.7153 -1.7671 -0.4188
H -5.7692 1.4315 1.0007
H 5.5296 -2.6942 -0.7815
C -5.0258 1.6738 1.7604
C 2.9326 -0.0781 -1.9901
C -3.2366 0.5170 0.4429
C -0.8636 -0.1112 -0.0465
H -2.5586 1.4187 2.9798
H 4.2020 -3.4456 0.6915
H 2.8624 -2.5193 1.3425
C 0.6810 0.7999 -1.8178
C 0.4288 -0.0575 -0.7425
C 3.3164 -2.8774 0.4207
H -1.6238 2.3268 1.7936
H -5.0339 0.8750 2.5046
C 1.9252 0.7759 -2.4256
H 2.1237 1.4298 -3.2638
H -4.0395 0.2421 -0.2482
H -1.9252 1.3526 -1.1138
H 3.8832 -0.0655 -2.4988
H -5.3343 2.5938 2.2567
H 5.3857 -1.0965 -1.4917
H 4.5537 -2.4670 -2.2451
C -3.6368 1.8159 1.1525
H 1.2177 -1.5697 0.5232
H -0.0838 1.4700 -2.1821
C 1.4396 -0.9134 -0.3051
H 2.6060 -3.5500 -0.0756
C 2.7103 -0.9358 -0.9028
C -2.6187 2.1993 2.2178
C -1.9507 0.6210 -0.3121
C 4.8456 -2.0187 -1.2874
H -2.9037 3.1279 2.7122
H -3.6682 2.6119 0.4012

CC(C)C/C=C\c1cccc(N(C)C)c1, C14H21N:

Vibrational wavenumbers, cm⁻¹: 8, 33, 48, 70, 103, 131, 145, 178, 194, 207, 228, 238, 261, 294, 322, 354, 369, 416, 419, 446, 459, 486, 527, 560, 596, 675, 704, 741, 750, 796, 848, 865, 878, 895, 914, 933, 959, 980, 984, 990, 998, 1016, 1033, 1085, 1117, 1133, 1137, 1151, 1158, 1184, 1200, 1203, 1227, 1252, 1270, 1285, 1305, 1342, 1352, 1370, 1378, 1382, 1406, 1420, 1432, 1449, 1472, 1482, 1489, 1494, 1497, 1500, 1504, 1510, 1515, 1518, 1536, 1540, 1626, 1649, 1698, 2980, 2986, 3011, 3014, 3025, 3027, 3082, 3090, 3091, 3096, 3102, 3108, 3114, 3125, 3133, 3142, 3150, 3181, 3204, 3207, 3226
Zero-point energy: 840 kJ/mol
Entropy at 298.15 K (vibrations below 60 cm^-1 counted as 60): 534.0 J/(mol K)
Rotational constants (GHz): 1.087, 0.267, 0.255

36
CC(C)C/C=C\c1cccc(N(C)C)c1
H -3.2620 -1.0542 1.1944
N -2.3559 2.4796 -1.5500
H 2.7712 0.1471 2.3810
C -1.2864 3.2116 -2.1958
H 0.7228 -1.8144 1.1759
C -2.8954 0.5617 -0.1468
H 3.7547 -1.8923 1.3678
C 1.6574 -1.6117 1.7011
H -1.0488 -0.9176 2.2926
C -1.9996 1.5583 -0.5694
C -0.3801 0.7119 1.0565
H -3.8708 0.4713 -0.5972
H 3.5570 -4.1293 0.2625
H -1.7186 3.8689 -2.9450
H -3.3245 1.2021 -2.9497
H 2.8497 -0.5347 -0.5310
C 2.8118 -1.6236 -0.5340
H 2.8081 -4.1242 1.8615
C 1.8173 -0.1450 1.9511
C -0.7415 1.6070 0.0481
H -4.3911 2.0564 -1.8223
C -2.5441 -0.3122 0.8722
C -1.2990 -0.2476 1.4832
H -3.6186 2.9429 -3.1232
C 2.7463 -3.7071 0.8562
C 0.9626 0.8418 1.6526
H 3.6610 -1.9958 -1.1069
H 1.6090 -2.1404 2.6585
H 1.2913 1.8597 1.8335
H 1.8034 -4.0348 0.4140
C -3.4755 2.1414 -2.4039
H 1.8979 -1.9232 -1.0517
H -0.7582 3.8355 -1.4778
H -0.5571 2.5537 -2.6840
C 2.8185 -2.1863 0.8817
H -0.0125 2.3433 -0.2556

CP(C)[C@@H]1O[C@@H]1c1ccc([N+](=O)[O-])cc1, C10H12NO3P:

Vibrational wavenumbers, cm⁻¹: 21, 31, 46, 60, 98, 135, 167, 196, 201, 210, 253, 260, 290, 331, 364, 417, 424, 491, 531, 544, 632, 649, 686, 698, 723, 730, 764, 808, 829, 851, 860, 875, 879, 893, 930, 939, 969, 985, 1001, 1034, 1064, 1119, 1133, 1134, 1193, 1217, 1272, 1317, 1318, 1330, 1338, 1349, 1386, 1415, 1458, 1466, 1469, 1478, 1481, 1537, 1585, 1652, 1655, 3025, 3028, 3073, 3113, 3116, 3126, 3127, 3130, 3182, 3218, 3236, 3237
Zero-point energy: 543 kJ/mol
Entropy at 298.15 K (vibrations below 60 cm^-1 counted as 60): 515.9 J/(mol K)
Rotational constants (GHz): 1.167, 0.255, 0.247

27
CP(C)[C@@H]1O[C@@H]1c1ccc([N+](=O)[O-])cc1
H -1.0840 0.6275 3.2748
C -0.3917 1.5622 -1.3884
H 2.2525 -0.9957 -2.5691
H -1.6865 -1.8557 3.6270
O 3.6644 0.6614 -3.5513
H 0.9130 3.0460 -2.2621
C 1.6733 1.0579 -2.4601
H 0.2124 -1.7692 -1.3459
N 2.8769 1.5128 -3.1665
H -0.0336 -2.4578 3.8584
H -1.1371 2.2803 -1.0727
C 0.7433 2.0020 -2.0530
H 0.0940 1.2547 2.0997
C 1.5051 -0.2979 -2.2267
P -0.1605 -1.1443 1.8259
O 3.0193 2.7166 -3.3250
C 0.3702 -0.7209 -1.5491
C -1.7965 -0.2193 -0.3848
H -1.0827 -3.2234 2.6672
H -2.6916 0.3480 -0.6200
C -1.7442 -0.8328 0.9578
C -0.8135 -2.2708 3.1213
H -2.6218 -0.6859 1.5870
O -2.0196 -1.6113 -0.2196
H 0.6531 0.3802 3.5246
C -0.5797 0.2052 -1.1235
C -0.1348 0.4300 2.7741

CS(=O)(=O)[C@@H]1C[C@@H](CO)CO1, C6H12O4S:

Vibrational wavenumbers, cm⁻¹: 40, 67, 98, 140, 179, 189, 225, 238, 248, 276, 325, 380, 382, 467, 513, 535, 689, 719, 756, 790, 857, 918, 936, 963, 969, 980, 984, 1039, 1081, 1090, 1127, 1143, 1184, 1196, 1233, 1249, 1280, 1293, 1304, 1324, 1343, 1348, 1369, 1383, 1395, 1458, 1462, 1466, 1498, 1523, 1526, 3000, 3043, 3065, 3069, 3078, 3088, 3100, 3131, 3152, 3170, 3185, 3861
Zero-point energy: 497 kJ/mol
Entropy at 298.15 K (vibrations below 60 cm^-1 counted as 60): 446.0 J/(mol K)
Rotational constants (GHz): 2.483, 0.539, 0.513

23
CS(=O)(=O)[C@@H]1C[C@@H](CO)CO1
H -2.9423 1.3142 0.5452
C -2.8519 1.7021 -0.4645
H 0.0913 1.8037 -0.4399
H -2.4715 2.7197 -0.4704
H -3.8023 1.6492 -0.9900
O -0.4710 0.3914 0.9205
H 0.3704 -0.7869 -1.8227
C 0.8039 -0.2247 -0.9981
H 0.0944 -1.1634 2.1194
H 2.2448 0.3581 1.2361
H -0.9185 -1.6265 0.7207
S -1.7453 0.6694 -1.3703
H 3.2273 -0.7065 0.2103
H 1.6801 0.3005 -1.3724
O -2.2369 -0.6788 -1.3019
O 2.5999 -1.5398 2.0066
C -0.1028 -0.9914 1.0659
C 2.3806 -0.6765 0.9022
C 1.1294 -1.1438 0.1876
H 3.3586 -1.2235 2.4985
O -1.4810 1.2713 -2.6468
C -0.2206 0.7600 -0.4095
H 1.2634 -2.1778 -0.1265